Relaxed molecules, calculated positions (Å). Atoms in the order of the SMILES, hydrogens last

atom  x (Å)  y (Å)  z (Å)
C1    1.50   -0.41  -2.51
C2    1.42   0.88   -2.18
C3    0.63   1.42   -1.02
O4    -0.06  0.35   -0.41
C5    -0.98  0.79   0.57
C6    -1.72  -0.38  1.13
C7    -1.55  -1.64  0.75
C8    -2.33  -2.75  1.33
C9    -2.61  -3.96  0.56
O10   -1.61  -3.97  1.58
C11   1.54   2.14   -0.05
C12   1.48   3.46   0.08
C13   2.48   1.27   0.73
H14   2.10   -0.72  -3.35
H15   0.97   -1.16  -1.94
H16   1.95   1.63   -2.75
H17   -0.10  2.15   -1.41
H18   -1.69  1.50   0.13
H19   -0.46  1.32   1.38
H20   -2.44  -0.14  1.90
H21   -0.83  -1.89  -0.01
H22   -3.02  -2.48  2.12
H23   -3.50  -4.54  0.78
H24   -2.23  -4.04  -0.45
H25   2.14   3.99   0.75
H26   0.77   4.05   -0.48
H27   3.10   1.87   1.39
H28   3.12   0.70   0.06
H29   1.93   0.55   1.33

SMILES: C=C[C@@H](OC/C=C/[C@H]1CO1)C(=C)C


atom  x (Å)  y (Å)  z (Å)
C1    -3.11  -1.82  2.38
C2    -2.78  -1.09  1.32
C3    -1.82  0.04   1.37
S4    -0.88  0.12   -0.17
C5    0.53   1.06   0.34
C6    1.76   0.79   -0.10
C7    2.18   -0.32  -0.99
C8    3.52   -1.03  -0.70
C9    3.74   -1.14  -2.22
C10   2.74   0.01   -2.40
S11   -2.72  1.60   1.79
C12   -3.80  1.66   0.36
O13   -1.77  2.73   1.62
H14   -3.84  -2.62  2.31
H15   -2.67  -1.63  3.35
H16   -3.24  -1.30  0.36
H17   -1.13  -0.07  2.20
H18   0.31   1.91   0.97
H19   2.55   1.48   0.21
H20   1.38   -1.06  -1.08
H21   4.23   -0.33  -0.25
H22   3.50   -1.94  -0.11
H23   3.34   -2.08  -2.61
H24   4.75   -1.00  -2.60
H25   2.04   -0.02  -3.24
H26   3.24   0.98   -2.39
H27   -4.33  2.61   0.43
H28   -3.19  1.63   -0.54
H29   -4.51  0.83   0.39

SMILES: C=C[C@@H](S/C=C\C1CCC1)[S@](C)=O


atom  x (Å)  y (Å)  z (Å)
C1    -1.35  2.93   0.31
O2    -0.25  2.01   0.25
C3    -0.61  0.73   0.08
O4    -1.76  0.38   -0.01
C5    0.57   -0.19  0.01
C6    0.63   -1.15  -1.20
C7    1.13   -2.25  -0.24
C8    0.53   -1.44  0.92
H9    -0.90  3.91   0.45
H10   -2.00  2.68   1.14
H11   -1.92  2.90   -0.61
H12   1.49   0.37   0.13
H13   1.26   -0.86  -2.04
H14   -0.38  -1.37  -1.55
H15   0.77   -3.27  -0.40
H16   2.22   -2.27  -0.19
H17   1.07   -1.39  1.86
H18   -0.51  -1.73  1.10

SMILES: COC(=O)C1CCC1


atom  x (Å)  y (Å)  z (Å)
C1    -1.60  -2.33  2.11
O2    -0.95  -1.90  0.91
C3    -0.27  -0.75  1.03
O4    -0.16  -0.14  2.05
C5    0.30   -0.32  -0.30
C6    1.54   0.56   -0.21
C7    1.48   1.42   -1.48
C8    0.01   1.76   -1.62
Cl9   -0.43  3.11   -0.52
C10   -0.72  0.52   -1.09
O11   -1.87  0.25   -1.28
H12   -0.87  -2.48  2.90
H13   -2.10  -3.25  1.86
H14   -2.31  -1.57  2.43
H15   0.48   -1.21  -0.91
H16   2.46   -0.01  -0.14
H17   1.46   1.19   0.67
H18   2.11   2.30   -1.44
H19   1.77   0.82   -2.35
H20   -0.33  2.03   -2.61

SMILES: COC(=O)[C@@H]1CC[C@H](Cl)C1=O